# Computed conformers (gas phase, atoms numbered as in the SMILES, hydrogens last, ±0.4 kJ/mol)

## FC/C=C/CCl

{"conformer": "1", "shape": "F1-C2-C3-C4 122°; C3-C4-C5-Cl6 -118°", "delta_e_kj_per_mol": 0.00}
{"conformer": "2", "shape": "F1-C2-C3-C4 0°; C3-C4-C5-Cl6 0°", "delta_e_kj_per_mol": 0.23}

12
FC/C=C/CCl conformer 1, 0.00 kJ/mol
F 1.8995 -2.0542 -0.7424
C 1.7485 -0.6890 -0.5207
C 0.3033 -0.3361 -0.5159
C -0.2977 0.2501 0.5182
C -1.7371 0.6208 0.5173
Cl -1.9272 2.3978 0.6823
H 2.2786 -0.1774 -1.3237
H 2.2171 -0.4494 0.4325
H -0.2573 -0.5687 -1.4142
H 0.2645 0.4857 1.4146
H -2.2673 0.1873 1.3604
H -2.2248 0.3330 -0.4085

12
FC/C=C/CCl conformer 2, 0.23 kJ/mol
F -0.8492 -2.0826 -1.0829
C -1.2318 -1.5163 0.1197
C -0.4727 -0.2657 0.4014
C 0.4555 0.2322 -0.4070
C 1.2469 1.4784 -0.1851
Cl 0.8657 2.3269 1.3337
H -1.0623 -2.2573 0.9021
H -2.3023 -1.3138 0.0633
H -0.7225 0.2373 1.3274
H 0.6899 -0.2869 -1.3292
H 1.0715 2.1910 -0.9878
H 2.3113 1.2568 -0.1555

## FC/C=C\CCl

{"conformer": "1", "shape": "F1-C2-C3-C4 121°; C3-C4-C5-Cl6 109°", "delta_e_kj_per_mol": 0.00}
{"conformer": "2", "shape": "F1-C2-C3-C4 132°; C3-C4-C5-Cl6 -123°", "delta_e_kj_per_mol": 0.85}

12
FC/C=C\CCl conformer 1, 0.00 kJ/mol
F -1.3780 0.9660 -2.0658
C -0.3283 1.0723 -1.1577
C -0.7977 0.6551 0.1926
C -0.3042 -0.3413 0.9315
C 0.7904 -1.2683 0.5354
Cl 2.2818 -0.9135 1.4726
H 0.4935 0.4671 -1.5314
H -0.0196 2.1173 -1.1485
H -1.6126 1.2432 0.5963
H -0.7159 -0.5058 1.9193
H 1.0574 -1.1951 -0.5118
H 0.5332 -2.2971 0.7673

12
FC/C=C\CCl conformer 2, 0.85 kJ/mol
F 0.0938 2.4592 1.1565
C -0.3586 1.1467 1.0958
C -0.6013 0.7871 -0.3292
C -0.1933 -0.3183 -0.9555
C 0.5791 -1.4364 -0.3484
Cl 2.1041 -1.6988 -1.2541
H 0.3920 0.5196 1.5709
H -1.2806 1.1010 1.6762
H -1.1776 1.5163 -0.8845
H -0.4447 -0.4465 -2.0007
H 0.8553 -1.2572 0.6843
H 0.0316 -2.3727 -0.4113